**Bonds broken and formed, computed (isolated molecules, 298.15 K, bond dissociation enthalpies in kJ/mol, ±2 kJ/mol)**

CC(C)(S)CC(N)=O + methane (C) → CNC(=O)CC(C)(C)S + hydrogen ([H][H]): ΔH 75 kJ/mol
  broken: N-H in CC(C)(S)CC(N)=O 467, C-H in methane (C) 438
  formed: N-C in CNC(=O)CC(C)(C)S 395, H-H in hydrogen ([H][H]) 435